**Deprotonation enthalpies, calculated (gas phase, 298.15 K, ±2 kJ/mol)**

**NC(=O)N1CCC(Br)CC1**

ion formed: atom | deprotonation enthalpy (kJ/mol)
- [NH-]C(=O)N1CCC(Br)CC1: N | 1482.8

**CC(CCC(=O)O)C(C)(C)C**

- CC(CCC(=O)[O-])C(C)(C)C: O | 1438.7
- CC(C[CH-]C(=O)O)C(C)(C)C: C | 1529.5

**CC(=O)NCS(=O)(=O)NCC(F)(F)F**

- CC(=O)NCS(=O)(=O)[N-]CC(F)(F)F: N | 1383.7
- CC(=O)[N-]CS(=O)(=O)NCC(F)(F)F: N | 1394.7
- [CH2-]C(=O)NCS(=O)(=O)NCC(F)(F)F: C | 1464.6
- CC(=O)N[CH-]S(=O)(=O)NCC(F)(F)F: C | 1480.5

**CCc1cc2cccc(CN)c2[nH]1**

- CCc1cc2cccc(CN)c2[n-]1: N | 1451.1

**COc1ccc(C(N)C(=O)NCC2CC2)cc1**

- COc1ccc(C(N)C(=O)[N-]CC2CC2)cc1: N | 1481.4
- COc1ccc([C-](N)C(=O)NCC2CC2)cc1: C | 1508.9
- COc1ccc(C([NH-])C(=O)NCC2CC2)cc1: N | 1563.7

**O=C(C=CCO)C[N+](=O)[O-]**

- O=C(C=CCO)[CH-][N+](=O)[O-]: C | 1373.2
- O=C(C=CC[O-])C[N+](=O)[O-]: O | 1483.7